Conformers of NC(=O)[P@H]Cc1cccs1 (computed, gas phase, atoms numbered as in the SMILES, hydrogens last, ±0.1 kcal/mol):

{"conformer": "1", "shape": "H11-N1-C2-O3 167°; N1-C2-P4-C5 136°; C2-P4-C5-C6 -61°; P4-C5-C6-C7 90°", "relative_energy_kcal_per_mol": 0.00}
{"conformer": "2", "shape": "H11-N1-C2-O3 6°; N1-C2-P4-C5 142°; C2-P4-C5-C6 -69°; P4-C5-C6-C7 -98°", "relative_energy_kcal_per_mol": 0.63}
{"conformer": "3", "shape": "H11-N1-C2-O3 -168°; N1-C2-P4-C5 -172°; C2-P4-C5-C6 84°; P4-C5-C6-C7 -89°", "relative_energy_kcal_per_mol": 0.89}
{"conformer": "4", "shape": "H11-N1-C2-O3 -6°; N1-C2-P4-C5 157°; C2-P4-C5-C6 -163°; P4-C5-C6-C7 -95°", "relative_energy_kcal_per_mol": 1.87}
{"conformer": "5", "shape": "H11-N1-C2-O3 -168°; N1-C2-P4-C5 178°; C2-P4-C5-C6 -151°; P4-C5-C6-C7 -82°", "relative_energy_kcal_per_mol": 1.97}